Computed positions (Å) and forces (eV/Å, ±0.009), distorted molecules. Atoms in the order of the SMILES, hydrogens last

COc1ccc(N[C@H](O)C(=O)O)cc1:

Energy above the relaxed shape: 7.389 eV

atom x y z Fx Fy Fz
C1 0.622 2.555 -3.726 0.613 -5.209 2.854
O2 1.459 2.551 -2.427 -3.052 -1.228 -2.106
C3 0.939 1.660 -1.465 3.734 4.320 -2.788
C4 -0.083 0.889 -1.398 -7.842 -1.042 -10.191
C5 -0.529 0.021 -0.570 1.998 -1.638 8.042
C6 0.348 0.075 0.705 -5.002 -2.973 -2.661
N7 -0.178 -0.717 1.763 6.731 1.335 2.647
C8 -0.796 -1.899 1.546 -4.514 0.693 1.873
O9 -2.393 -1.524 1.706 2.046 -4.700 -3.233
C10 -0.512 -2.740 2.873 -18.216 1.520 -9.160
O11 0.391 -3.131 3.246 17.946 -4.360 7.132
O12 -1.630 -3.571 3.166 4.044 -0.616 2.175
C13 1.466 0.808 0.679 1.572 -0.244 4.428
C14 1.651 1.605 -0.393 8.552 4.108 2.883
H15 0.505 1.454 -4.167 0.922 2.097 0.880
H16 1.142 3.145 -4.356 1.343 2.040 -1.927
H17 -0.383 2.760 -3.528 -1.273 1.237 0.436
H18 -0.802 0.831 -2.423 1.797 0.572 2.308
H19 -1.479 -0.473 -0.514 -0.103 -0.136 -0.421
H20 0.717 -0.975 2.458 -2.839 1.260 -2.002
H21 -0.747 -2.346 0.524 0.007 -0.153 1.137
H22 -2.441 -0.775 2.205 0.374 3.243 2.128
H23 -2.400 -3.292 2.827 -4.239 2.132 -2.088
H24 2.141 0.841 1.661 -1.372 0.023 -2.430
H25 2.714 2.354 -0.399 -3.224 -2.281 0.084

Clc1c[nH]c2ccccc12:

Energy above the relaxed shape: 6.643 eV

atom x y z Fx Fy Fz
Cl1 1.858 -2.547 -1.224 3.304 -2.791 -0.409
C2 0.606 -1.573 -1.010 -2.607 0.817 -2.829
C3 -0.497 -1.562 -1.863 1.654 0.195 2.659
N4 -1.376 -0.625 -1.453 20.264 -2.052 12.432
C5 -0.789 0.219 -0.346 4.096 -5.787 -2.494
C6 -1.113 1.129 0.535 -5.355 2.718 1.070
C7 -0.335 1.532 1.747 -6.743 5.013 -3.711
C8 0.818 1.035 1.613 8.302 -2.341 3.648
C9 1.241 -0.199 0.890 7.119 5.490 6.830
C10 0.629 -0.507 -0.145 -8.665 -0.119 -4.919
H11 -0.706 -2.333 -2.554 -0.405 -0.291 -0.800
H12 -2.048 -0.453 -1.794 -20.670 5.242 -10.508
H13 -2.169 1.548 0.291 1.676 -0.254 1.013
H14 -0.556 2.683 2.130 0.522 -3.555 -0.483
H15 1.540 1.563 2.379 -0.534 -1.654 -1.674
H16 2.380 -0.342 0.990 -1.956 -0.631 0.175

COP(=O)(OC)O[C@H]1CCC[C@@H](C(=O)O)C1:

Energy above the relaxed shape: 2.843 eV

atom x y z Fx Fy Fz
C1 -2.382 2.808 1.190 0.737 3.411 -1.148
O2 -3.048 1.823 0.440 0.202 0.343 0.351
P3 -2.354 0.442 0.544 -4.137 -4.038 -0.126
O4 -2.195 -0.196 1.848 0.680 0.843 -0.236
O5 -3.526 -0.448 -0.245 1.808 0.955 -0.420
C6 -3.852 -0.061 -1.602 -4.737 0.469 2.213
O7 -1.147 0.477 -0.404 0.806 0.770 -0.850
C8 -0.085 -0.461 -0.248 1.227 -1.077 0.545
C9 0.563 -0.718 -1.628 -0.653 2.921 -0.123
C10 1.844 -1.509 -1.531 -4.518 -3.302 -0.542
C11 2.749 -0.976 -0.553 2.796 -1.317 2.113
C12 2.136 -0.691 0.862 0.487 -6.040 -0.148
C13 3.239 -0.239 1.760 -3.339 1.399 -1.112
O14 3.277 0.916 2.024 1.073 2.499 0.790
O15 3.989 -1.138 2.254 3.481 -1.918 1.733
C16 0.922 0.121 0.811 3.683 0.748 -10.005
H17 -2.975 3.769 1.088 0.569 -1.280 0.272
H18 -2.205 2.600 2.229 -0.286 -0.558 0.372
H19 -1.395 3.034 0.704 -0.699 -0.252 0.480
H20 -4.501 -0.827 -2.079 0.501 0.123 0.743
H21 -3.074 0.080 -2.233 2.778 0.684 -1.513
H22 -4.541 0.864 -1.524 1.354 -1.165 -0.370
H23 -0.507 -1.417 0.137 0.212 0.552 -0.115
H24 0.800 0.302 -2.013 -0.049 -0.337 0.200
H25 -0.183 -1.067 -2.357 0.292 -0.454 0.442
H26 2.174 -1.703 -2.548 0.648 0.093 0.174
H27 1.330 -2.512 -1.172 1.799 1.149 -0.457
H28 3.227 -0.107 -0.890 0.355 1.816 -0.657
H29 3.660 -1.672 -0.485 -1.329 0.667 0.419
H30 1.801 -1.792 1.260 0.846 2.217 -0.775
H31 4.732 -0.703 2.775 -1.445 -0.614 -0.863
H32 0.481 0.244 1.612 -4.134 1.273 7.954
H33 1.315 1.094 0.373 -1.013 -0.582 0.659

CO/C(CS)=N/CS:

Energy above the relaxed shape: 1.525 eV

atom x y z Fx Fy Fz
C1 -1.366 -0.083 -2.155 -2.713 -5.140 2.082
O2 -1.478 -0.472 -0.621 0.436 1.042 -3.182
C3 -0.327 -0.165 -0.003 -4.098 -2.242 5.168
C4 -0.541 -0.499 1.551 -4.993 0.869 -3.593
S5 -1.227 1.033 2.405 1.000 -0.988 0.103
N6 0.645 0.291 -0.529 5.687 2.626 -2.748
C7 1.881 0.672 0.237 -4.476 -4.751 2.765
S8 2.873 -0.819 0.703 0.005 0.207 -1.617
H9 -2.394 -0.387 -2.539 1.412 0.549 0.543
H10 -1.179 0.897 -2.252 0.764 3.362 -0.187
H11 -0.610 -0.739 -2.573 0.053 0.285 -0.007
H12 -1.355 -1.331 1.513 1.758 1.350 0.651
H13 0.341 -0.720 1.973 2.844 -1.076 1.748
H14 -2.232 1.220 1.581 -0.480 0.004 -0.479
H15 1.530 1.026 1.207 0.359 0.367 0.078
H16 2.410 1.353 -0.225 2.558 3.167 -2.549
H17 3.047 -1.257 -0.609 -0.120 0.368 1.222